## Calculated electron affinities of radicals (isolated molecules, 298.15 K, machine-learned potential, ±2 kJ/mol)

radical: anion, electron affinity (kJ/mol)
O=C[C]1CC(O)CCC1C(F)(F)F: O=C[C-]1CC(O)CCC1C(F)(F)F, 230.4
[O]C1CCC(C(F)(F)F)C(C=O)C1: O=CC1CC([O-])CCC1C(F)(F)F, 253.1